# Isomers, computed (gas phase, 298.15 K)

## C12H11NO2 (±3 kJ/mol)

| isomer | ΔH relative to the lowest isomer listed (kJ/mol) |
| --- | --- |
| CC#CC(O)(O)Cc1ccc(C#N)cc1 | 0 |
| CC#CC[C@](O)(C#N)Oc1ccccc1 | 60 |
| C#CC[C@](O)(C#N)COc1ccccc1 | 88 |

## C19H34N2 (±1.3 kJ/mol)

| isomer | ΔH relative to the lowest isomer listed (kJ/mol) |
| --- | --- |
| C1C[C@H]2CC[C@H]2[C@@H](C[C@H]2CCNC[C@H]3CCCN[C@H]3C2)C1 | 0 |
| C1C[C@H]2CC[C@H]2[C@H](C[C@@H]2CCNC[C@H]3CCCN[C@@H]3C2)C1 | 8 |
| C1C[C@H]2CC[C@H]2[C@@H](C[C@H]2CCNC[C@@H]3CCCN[C@H]3C2)C1 | 16 |
| C1C[C@H]2CC[C@@H]2[C@@H](C[C@H]2CCNC[C@H]3CCCN[C@H]3C2)C1 | 29 |

## C11H15N3O4 (±3 kJ/mol)

| isomer | ΔH relative to the lowest isomer listed (kJ/mol) |
| --- | --- |
| CNC[C@H](C)N(C(=O)O)c1cccnc1C(=O)O | 0 |
| COC(=O)c1onc2c1[C@]1(C)O[C@H](NN)C[C@@H]1C2 | 315 |
| COC[C@H](N)C(=O)NCc1ccc([N+](=O)[O-])cc1 | 336 |

## C12H14N6O4 (±4 kJ/mol)

| isomer | ΔH relative to the lowest isomer listed (kJ/mol) |
| --- | --- |
| CC(=O)N(c1nc2c(o1)CCCCN2)c1ncnn1C(=O)O | 0 |
| COc1oncc1NC(=O)Nc1ccc(C(N)=O)c(NN)c1 | 164 |
| COc1c[nH]nc1[C@H](CC(=O)OCC=O)c1nnncc1N | 281 |
| O=C(O)c1nncnc1CN[C@]1(NO)Cc2cocc2CN1 | 320 |
| COC(=O)CN(C)c1nnn(/C(=N/O)Oc2ccccc2)n1 | 356 |

## C7H13NS (±0.8 kJ/mol)

| isomer | ΔH relative to the lowest isomer listed (kJ/mol) |
| --- | --- |
| C=CC/C(CSC)=N\C | 0 |
| C=CC/C(CSC)=N/C | 6 |

## C8H9ClO (±1.9 kJ/mol)

| isomer | ΔH relative to the lowest isomer listed (kJ/mol) |
| --- | --- |
| O[C@H](CCl)c1ccccc1 | 0 |
| COc1cccc(CCl)c1 | 40 |
| C=C/C=C(\CC=C)C(=O)Cl | 137 |
| C=C/C=C(\Cl)C(=O)CC=C | 166 |
| C=C/C=C(\Cl)C(=O)C1CC1 | 179 |

## C2H6N2O2S (±1.4 kJ/mol)

| isomer | ΔH relative to the lowest isomer listed (kJ/mol) |
| --- | --- |
| NCN(S)C(=O)O | 0 |
| CS(=O)(=O)/C=N\N | 178 |

## C15H13N5O2 (±4 kJ/mol)

| isomer | ΔH relative to the lowest isomer listed (kJ/mol) |
| --- | --- |
| CCc1cc(C(C)=O)ncc1Oc1ncnc2nccnc12 | 0 |
| Cc1nnc(C/C=N\c2ccc3cccc([N+](=O)[O-])c3c2)[nH]1 | 251 |